# Isomers of C9H17F, computed (isolated molecules, 298.15 K, machine-learned potential, ±0.009 eV)

isomer,relative enthalpy (eV)
CC(C)(C)[C@H]1CCC[C@H]1F,0.000
CC(C)(C)[C@H]1CCC[C@@H]1F,0.028